Conformers, calculated (gas phase, atoms numbered as in the SMILES, hydrogens last, from a machine-learned potential, ±0.4 kJ/mol)

F[C@H]1CCC[C@H]2CCN[C@H]2C1

conformer,shape,energy above the lowest (kJ/mol)
1,differs in other angles,0.00
2,differs in other angles,5.18
3,differs in other angles,15.77
4,differs in other angles,16.03
5,differs in other angles,27.66

F[C@H]1CCC[C@H]2CCN[C@@H]2C1

conformer,shape,energy above the lowest (kJ/mol)
1,differs in other angles,0.00
2,differs in other angles,8.69
3,differs in other angles,22.66

F[C@H]1CCC[C@@H]2CCN[C@H]2C1

conformer,shape,energy above the lowest (kJ/mol)
1,differs in other angles,0.00
2,differs in other angles,5.44
3,differs in other angles,18.75
4,differs in other angles,23.82

F[C@H]1CCC[C@@H]2CCN[C@@H]2C1

conformer,shape,energy above the lowest (kJ/mol)
1,differs in other angles,0.00
2,differs in other angles,6.27
3,differs in other angles,9.56
4,differs in other angles,14.08

F[C@H]1CCC[C@H]2NCCC[C@H]12

conformer,shape,energy above the lowest (kJ/mol)
1,F1 on C2 equatorial; N7 on C6 equatorial; C10 on C11 equatorial; C5 on C6 equatorial; C2 on C11 equatorial,0.00
2,F1 on C2 equatorial; N7 on C6 equatorial; C10 on C11 equatorial; C5 on C6 equatorial; C2 on C11 equatorial,2.93
3,differs in other angles,25.29
4,differs in other angles,29.96

F[C@H]1CCC[C@H]2NCCC[C@@H]12

conformer,shape,energy above the lowest (kJ/mol)
1,F1 on C2 axial; N7 on C6 axial; C10 on C11 equatorial; C5 on C6 equatorial; C2 on C11 axial,0.00
2,differs in other angles,18.13
3,differs in other angles,24.50
4,differs in other angles,27.56
5,differs in other angles,30.61